Reaction energies, calculated (isolated molecules, 298.15 K, from a machine-learned potential, ±0.6 kcal/mol)

reaction                                                                type                                reaction enthalpy (kcal/mol)
CN(C)C1OC1S + water, O = CN(C)C(O)C(O)S                                 opening of the epoxide with water   -23.5
CN(C)C1OC1S + chlorine, ClCl = CN(C)C1OC1(S)Cl + hydrogen chloride, Cl  chlorination of a saturated carbon  -28.7
CN(C)C1OC1S + chlorine, ClCl = CN(CCl)C1OC1S + hydrogen chloride, Cl    chlorination of a saturated carbon  -31.6